**Effects of one substituent, calculated (gas phase, 298.15 K, ±0.6 kcal/mol)**

Bond dissociation enthalpy

| substituent | molecule | product | bond dissociation enthalpy (kcal/mol) |
| --- | --- | --- | --- |
| tert-butyl | CC(C)(C)c1ccc2c([N+](=O)[O-])c[nH]c2c1 | CC(C)(C)c1c[c]c2c([N+](=O)[O-])c[nH]c2c1 + [H] | 114.8 |
| isopropyl | CC(C)c1ccc2c([N+](=O)[O-])c[nH]c2c1 | CC(C)c1c[c]c2c([N+](=O)[O-])c[nH]c2c1 + [H] | 114.9 |
| methyl | Cc1ccc2c([N+](=O)[O-])c[nH]c2c1 | Cc1c[c]c2c([N+](=O)[O-])c[nH]c2c1 + [H] | 114.9 |
| methoxy | COc1ccc2c([N+](=O)[O-])c[nH]c2c1 | COc1c[c]c2c([N+](=O)[O-])c[nH]c2c1 + [H] | 115.1 |
| vinyl | C=Cc1ccc2c([N+](=O)[O-])c[nH]c2c1 | C=Cc1c[c]c2c([N+](=O)[O-])c[nH]c2c1 + [H] | 115.2 |
| methoxycarbonyl | COC(=O)c1ccc2c([N+](=O)[O-])c[nH]c2c1 | COC(=O)c1c[c]c2c([N+](=O)[O-])c[nH]c2c1 + [H] | 115.3 |
| ethynyl | C#Cc1ccc2c([N+](=O)[O-])c[nH]c2c1 | C#Cc1c[c]c2c([N+](=O)[O-])c[nH]c2c1 + [H] | 115.3 |
| chloro | O=[N+]([O-])c1c[nH]c2cc(Cl)ccc12 | O=[N+]([O-])c1c[nH]c2cc(Cl)c[c]c12 + [H] | 115.4 |
| acetoxy | CC(=O)Oc1ccc2c([N+](=O)[O-])c[nH]c2c1 | CC(=O)Oc1c[c]c2c([N+](=O)[O-])c[nH]c2c1 + [H] | 115.4 |
| fluoro | O=[N+]([O-])c1c[nH]c2cc(F)ccc12 | O=[N+]([O-])c1c[nH]c2cc(F)c[c]c12 + [H] | 115.5 |
| methylsulfonyl | CS(=O)(=O)c1ccc2c([N+](=O)[O-])c[nH]c2c1 | CS(=O)(=O)c1c[c]c2c([N+](=O)[O-])c[nH]c2c1 + [H] | 115.6 |
| trifluoromethyl | O=[N+]([O-])c1c[nH]c2cc(C(F)(F)F)ccc12 | O=[N+]([O-])c1c[nH]c2cc(C(F)(F)F)c[c]c12 + [H] | 115.7 |

| substituent | molecule | product | bond dissociation enthalpy (kcal/mol) |
| --- | --- | --- | --- |
| silyl | O=C(C[SiH3])OC(=O)CC1CO1 | O=[C]C[SiH3] + [O]C(=O)CC1CO1 | 90.1 |
| trifluoromethyl | O=C(CC1CO1)OC(=O)CC(F)(F)F | [O]C(=O)CC1CO1 + O=[C]CC(F)(F)F | 90.2 |
| methoxy | COCC(=O)OC(=O)CC1CO1 | COC[C]=O + [O]C(=O)CC1CO1 | 90.5 |
| H | CC(=O)OC(=O)CC1CO1 | C[C]=O + [O]C(=O)CC1CO1 | 91.3 |
| 4-methoxyphenyl | COc1ccc(CC(=O)OC(=O)CC2CO2)cc1 | COc1ccc(C[C]=O)cc1 + [O]C(=O)CC1CO1 | 91.5 |
| 2-hydroxyethyl | O=C(CCCO)OC(=O)CC1CO1 | O=[C]CCCO + [O]C(=O)CC1CO1 | 92.9 |
| acetamido | CC(=O)NCC(=O)OC(=O)CC1CO1 | CC(=O)NC[C]=O + [O]C(=O)CC1CO1 | 93.3 |

Deprotonation enthalpy

| substituent | molecule | product | deprotonation enthalpy (kcal/mol) |
| --- | --- | --- | --- |
| nitro | O=[N+]([O-])CCCBr | O=[N+]([O-])[CH-]CCBr | 346.8 |
| formyl | O=CCCCBr | O=C[CH-]CCBr | 354.5 |
| acetyl | CC(=O)CCCBr | CC(=O)[CH-]CCBr | 357.2 |
| methylsulfonyl | CS(=O)(=O)CCCBr | CS(=O)(=O)[CH-]CCBr | 358.4 |
| carboxy | O=C(O)CCCBr | O=C(O)[CH-]CCBr | 359.0 |
| methoxycarbonyl | COC(=O)CCCBr | COC(=O)[CH-]CCBr | 361.8 |
| cyano | N#CCCCBr | N#C[CH-]CCBr | 363.1 |
| carbamoyl | NC(=O)CCCBr | NC(=O)[CH-]CCBr | 364.9 |